## Calculated bond lengths and angles (isolated molecules, atoms numbered as in the SMILES, hydrogens last)

### C#C[C@H]1CCC[C@H](C(C)C)N1

bond: length (Å)
C1#C2: 1.207
C2-C3: 1.477
C3-C4: 1.527
C4-C5: 1.521
C5-C6: 1.525
C6-C7: 1.525
C7-C8: 1.531
C8-C9: 1.526
C8-C10: 1.527
C7-N11: 1.466
N11-C3: 1.464

angle: value (degrees)
C1-C2-C3: 178.2
C2-C3-C4: 111.2
C2-C3-N11: 113.0
C4-C3-N11: 109.0
C3-C4-C5: 110.3
C4-C5-C6: 110.7
C5-C6-C7: 111.6
C6-C7-C8: 112.8
C6-C7-N11: 108.1
C8-C7-N11: 109.4
C7-C8-C9: 111.3
C7-C8-C10: 111.6
C9-C8-C10: 109.2
C7-N11-C3: 113.9

### O=C(CBr)[C@H](O)c1ccncc1

bond: length (Å)
O1=C2: 1.210
C2-C3: 1.507
C3-Br4: 1.942
C2-C5: 1.531
C5-O6: 1.397
C5-C7: 1.513
C7:C8: 1.390
C8:C9: 1.390
C9:N10: 1.335
N10:C11: 1.336
C11:C12: 1.390
C12:C7: 1.389

angle: value (degrees)
O1-C2-C3: 120.7
O1-C2-C5: 119.4
C3-C2-C5: 119.9
C2-C3-Br4: 110.2
C2-C5-O6: 109.1
C2-C5-C7: 109.5
O6-C5-C7: 111.7
C5-C7-C8: 121.2
C5-C7-C12: 120.7
C8-C7-C12: 118.1
C7-C8-C9: 118.8
C8-C9-N10: 123.8
C9-N10-C11: 116.8
N10-C11-C12: 124.0

### COP(=O)(Cc1ccc(Cl)cc1)OC

bond: length (Å)
C1-O2: 1.437
O2-P3: 1.587
P3=O4: 1.463
P3-C5: 1.796
C5-C6: 1.505
C6:C7: 1.393
C7:C8: 1.390
C8:C9: 1.388
C9-Cl10: 1.731
C9:C11: 1.389
C11:C12: 1.389
P3-O13: 1.577
O13-C14: 1.435
C12:C6: 1.395

angle: value (degrees)
C1-O2-P3: 119.7
O2-P3-O4: 113.8
O2-P3-C5: 105.9
O2-P3-O13: 102.4
O4-P3-C5: 115.2
O4-P3-O13: 116.8
C5-P3-O13: 101.0
P3-C5-C6: 110.3
C5-C6-C7: 120.5
C5-C6-C12: 120.6
C7-C6-C12: 118.9
C6-C7-C8: 121.0
C7-C8-C9: 119.0
C8-C9-Cl10: 119.5

### CO/C=C/C=N/C(N)=O

bond: length (Å)
C1-O2: 1.421
O2-C3: 1.336
C3=C4: 1.346
C4-C5: 1.439
C5=N6: 1.283
N6-C7: 1.431
C7-N8: 1.351
C7=O9: 1.215

angle: value (degrees)
C1-O2-C3: 116.1
O2-C3-C4: 127.8
C3-C4-C5: 118.6
C4-C5-N6: 121.7
C5-N6-C7: 113.4
N6-C7-N8: 110.1
N6-C7-O9: 126.1
N8-C7-O9: 123.9

### CO/C=C/C=N\C(N)=O

bond: length (Å)
C1-O2: 1.423
O2-C3: 1.335
C3=C4: 1.346
C4-C5: 1.446
C5=N6: 1.283
N6-C7: 1.415
C7-N8: 1.360
C7=O9: 1.216

angle: value (degrees)
C1-O2-C3: 116.0
O2-C3-C4: 127.6
C3-C4-C5: 117.6
C4-C5-N6: 129.1
C5-N6-C7: 118.7
N6-C7-N8: 110.8
N6-C7-O9: 125.8
N8-C7-O9: 123.4

### CO/C=C\C=N/C(N)=O

bond: length (Å)
C1-O2: 1.421
O2-C3: 1.347
C3=C4: 1.343
C4-C5: 1.450
C5=N6: 1.282
N6-C7: 1.414
C7-N8: 1.362
C7=O9: 1.214

angle: value (degrees)
C1-O2-C3: 114.4
O2-C3-C4: 122.8
C3-C4-C5: 121.8
C4-C5-N6: 127.6
C5-N6-C7: 118.8
N6-C7-N8: 111.4
N6-C7-O9: 125.0
N8-C7-O9: 123.6